Computed proton affinities of C=Cc1cc2cccc(OC(C)=O)c2[nH]1 (gas phase, 298.15 K, machine-learned potential, ±0.6 kcal/mol)

ion formed,atom,proton affinity (kcal/mol)
C=Cc1cc2cccc(OC(C)=[OH+])c2[nH]1,O,203.0
C=Cc1cc2cccc([OH+]C(C)=O)c2[nH]1,O,183.9